Calculated enthalpies of homolysis of C=CCNC(=O)CBr (gas phase, 298.15 K, from a machine-learned potential, ±0.02 eV)

bond: radicals formed | enthalpy of homolysis (eV)
- C-H: [CH]=CCNC(=O)CBr + [H] (hydrogen atom) | 4.833
- N-H: C=CC[N]C(=O)CBr + [H] (hydrogen atom) | 4.743
- C-H: C=[C]CNC(=O)CBr + [H] (hydrogen atom) | 4.737
- C-N: C=CC[NH] + O=[C]CBr | 4.248
- C-H: C=CCNC(=O)[CH]Br + [H] (hydrogen atom) | 4.097
- C-C: [CH]=C (vinyl radical) + [CH2]NC(=O)CBr | 4.068
- C-C: C=CCN[C]=O + [CH2]Br | 3.759
- C-N: [CH2]C=C (allyl radical) + [NH]C(=O)CBr | 3.618
- C-H: C=C[CH]NC(=O)CBr + [H] (hydrogen atom) | 3.453
- C-Br: [CH2]C(=O)NCC=C + [Br] (bromine atom) | 2.889